Computed isomers (gas phase, 298.15 K)

C7H12N2O3 (±2 kJ/mol)

isomer: enthalpy above the lowest of these (kJ/mol)
CN(C)[C@@H]1C[C@@H](C(N)=O)OC1=O: 49
CN(C)[C@@H]1C[C@@H](C(N)=O)C(=O)O1: 13
CC(=O)N[C@@H]1C[C@H](CN)OC1=O: 3
CC(=O)N[C@@H]1C[C@@H](CN)C(=O)O1: 0

C7H12O3 (±0.8 kJ/mol)

CC[C@@H]1C[C@@H](CO)OC1=O: 3
CC[C@@H]1C[C@H](CO)OC1=O: 0